Isomers of C17H13N3O2S (calculated, gas phase, 298.15 K, from a machine-learned potential, ±1 kcal/mol)

isomer: relative enthalpy (kcal/mol)
O=S(=O)(Nc1ccc[nH]1)c1cc2cccnc2c2ccccc12: 0.0
C[C@H](Oc1cccc2ccccc12)Oc1nccc2nnsc12: 17.5